Computed effects of one substituent (isolated molecules, 298.15 K, ±2 kJ/mol):

Bond dissociation enthalpy:

substituent	molecule	product	bond dissociation enthalpy (kJ/mol)
cyclobutyl	O=CC(CCO)CC1CCC1	O=C[C](CCO)CC1CCC1 + [H]	357
H	CC(C=O)CCO	C[C](C=O)CCO + [H]	358
cyclopropyl	O=CC(CCO)CC1CC1	O=C[C](CCO)CC1CC1 + [H]	360
4-fluorophenyl	O=CC(CCO)Cc1ccc(F)cc1	O=C[C](CCO)Cc1ccc(F)cc1 + [H]	363
trifluoromethoxy	O=CC(CCO)COC(F)(F)F	O=C[C](CCO)COC(F)(F)F + [H]	371

Proton affinity:

substituent	molecule	product	proton affinity (kJ/mol)
nitro	O=Cc1cncc([N+](=O)[O-])c1	O=Cc1c[nH+]cc([N+](=O)[O-])c1	852
methylsulfonyl	CS(=O)(=O)c1cncc(C=O)c1	CS(=O)(=O)c1c[nH+]cc(C=O)c1	875
fluoro	O=Cc1cncc(F)c1	O=Cc1c[nH+]cc(F)c1	881
carboxy	O=Cc1cncc(C(=O)O)c1	O=Cc1c[nH+]cc(C(=O)O)c1	890
vinyl	C=Cc1cncc(C=O)c1	C=Cc1c[nH+]cc(C=O)c1	913

substituent	molecule	product	proton affinity (kJ/mol)
nitro	O=[N+]([O-])c1ccc(C(F)(F)F)nn1	O=[N+]([O-])c1ccc(C(F)(F)F)[nH+]n1	818
methoxy	COc1ccc(C(F)(F)F)nn1	COc1ccc(C(F)(F)F)[nH+]n1	892
ethyl	CCc1ccc(C(F)(F)F)nn1	CCc1ccc(C(F)(F)F)[nH+]n1	894
cyclopropyl	FC(F)(F)c1ccc(C2CC2)nn1	FC(F)(F)c1ccc(C2CC2)n[nH+]1	896
tert-butyl	CC(C)(C)c1ccc(C(F)(F)F)nn1	CC(C)(C)c1ccc(C(F)(F)F)[nH+]n1	902